**Bond dissociation enthalpy by substituent (computed, isolated molecules, 298.15 K, ±2 kJ/mol)**

substituent: molecule | product | bond dissociation enthalpy (kJ/mol)
- benzyl: O=C(O)C1CCN(Cc2ccccc2)C1 | O=C(O)C1[CH]CN(Cc2ccccc2)C1 + [H] | 405.1
- dimethylamino: CN(C)N1CCC(C(=O)O)C1 | CN(C)N1C[CH]C(C(=O)O)C1 + [H] | 407.7
- methylthio: CSN1CCC(C(=O)O)C1 | CSN1C[CH]C(C(=O)O)C1 + [H] | 408.3
- H: O=C(O)C1CCNC1 | O=C(O)C1[CH]CNC1 + [H] | 409.0
- ethyl: CCN1CCC(C(=O)O)C1 | CCN1C[CH]C(C(=O)O)C1 + [H] | 409.3
- hydroxymethyl: O=C(O)C1CCN(CO)C1 | O=C(O)C1[CH]CN(CO)C1 + [H] | 410.5
- trifluoromethyl: O=C(O)C1CCN(C(F)(F)F)C1 | O=C(O)C1[CH]CN(C(F)(F)F)C1 + [H] | 411.8
- ethynyl: C#CN1CCC(C(=O)O)C1 | C#CN1C[CH]C(C(=O)O)C1 + [H] | 412.6
- cyclopropyl: O=C(O)C1CCN(C2CC2)C1 | O=C(O)C1[CH]CN(C2CC2)C1 + [H] | 412.8
- phenyl: O=C(O)C1CCN(c2ccccc2)C1 | O=C(O)C1[CH]CN(c2ccccc2)C1 + [H] | 412.9
- cyano: N#CN1CCC(C(=O)O)C1 | N#CN1C[CH]C(C(=O)O)C1 + [H] | 413.5
- bromo: O=C(O)C1CCN(Br)C1 | O=C(O)C1[CH]CN(Br)C1 + [H] | 413.8
- hydroxy: O=C(O)C1CCN(O)C1 | O=C(O)C1[CH]CN(O)C1 + [H] | 413.9
- acetamido: CC(=O)NN1CCC(C(=O)O)C1 | CC(=O)NN1C[CH]C(C(=O)O)C1 + [H] | 414.8
- vinyl: C=CN1CCC(C(=O)O)C1 | C=CN1C[CH]C(C(=O)O)C1 + [H] | 415.0
- acetoxy: CC(=O)ON1CCC(C(=O)O)C1 | CC(=O)ON1C[CH]C(C(=O)O)C1 + [H] | 415.9
- formyl: O=CN1CCC(C(=O)O)C1 | O=CN1C[CH]C(C(=O)O)C1 + [H] | 418.0
- carbamoyl: NC(=O)N1CCC(C(=O)O)C1 | NC(=O)N1C[CH]C(C(=O)O)C1 + [H] | 418.7
- methoxycarbonyl: COC(=O)N1CCC(C(=O)O)C1 | COC(=O)N1C[CH]C(C(=O)O)C1 + [H] | 420.2
- methylsulfonyl: CS(=O)(=O)N1CCC(C(=O)O)C1 | CS(=O)(=O)N1C[CH]C(C(=O)O)C1 + [H] | 430.0